Calculated positions (Å), relaxed molecules. Atoms in no particular order

atom x y z
O1 0.246 0.186 -3.757
C2 1.697 2.409 -2.851
C3 1.127 1.614 -1.933
C4 1.305 1.878 -0.508
H5 -0.682 0.381 -1.871
C6 -1.336 -2.586 2.358
C7 -2.040 -0.392 3.038
H8 1.791 2.808 -0.247
H9 -2.801 -2.209 3.887
H10 1.950 -0.816 -2.980
H11 2.312 3.245 -2.551
H12 1.137 1.390 1.550
C13 -1.177 0.184 2.108
C14 0.966 1.095 0.522
C15 -0.389 -0.644 1.317
C16 0.280 0.465 -2.361
C17 -2.124 -1.771 3.168
C18 0.872 -0.763 -2.888
H19 -2.656 0.248 3.654
H20 1.552 2.220 -3.904
H21 0.345 -1.701 -2.777
H22 -1.395 -3.661 2.450
H23 0.159 -2.641 0.800
O24 0.462 -0.164 0.353
C25 -0.466 -2.027 1.434
H26 -1.138 1.257 1.987

Bonds of each atom but hydrogen, with their lengths:
O1: C16 1.424, C18 1.431
C2: C3 1.342, H11 1.080, H20 1.080
C3: C2 1.342, C4 1.460, C16 1.490
C4: C3 1.460, H8 1.081, C14 1.338
C6: C17 1.393, H22 1.081, C25 1.387
C7: C13 1.393, C17 1.388, H19 1.081
C13: C7 1.393, C15 1.390, H26 1.081
C14: C4 1.338, H12 1.083, O24 1.367
C15: C13 1.390, O24 1.373, C25 1.390
C16: O1 1.424, C3 1.490, H5 1.083, C18 1.462
C17: C6 1.393, C7 1.388, H9 1.080
C18: O1 1.431, H10 1.083, C16 1.462, H21 1.082
O24: C14 1.367, C15 1.373
C25: C6 1.387, C15 1.390, H23 1.081

Double bonds: C2=C3, C4=C14
Aromatic bonds: C6:C17, C6:C25, C7:C13, C7:C17, C13:C15, C15:C25

C4=C14 Z: C3 and O24 on the same side

SMILES: C=C(/C=C\Oc1ccccc1)[C@@H]1CO1

Atoms in the order of the SMILES: C2, C3, C4, C14, O24, C15, C25, C6, C17, C7, C13, C16, C18, O1

atom x y z
N1 1.287 -0.317 -1.759
C2 2.187 0.882 0.277
C3 -2.392 -0.424 1.507
C4 -1.164 0.745 -0.609
H5 -2.775 2.152 -0.418
C6 -1.243 -1.011 0.995
H7 1.314 1.524 0.196
C8 -2.320 1.252 -0.025
H9 -0.708 1.232 -1.459
C10 0.633 -1.019 -0.647
H11 2.374 0.684 1.332
H12 -0.855 -1.919 1.436
C13 -0.602 -0.415 -0.089
H14 -2.902 -0.873 2.350
H15 1.666 -0.988 -2.415
H16 0.621 -2.102 -0.682
C17 1.978 -0.401 -0.469
H18 3.044 1.419 -0.128
N19 -2.939 0.692 1.018
H20 2.797 -1.110 -0.407

Bonds of each atom but hydrogen, with their lengths:
N1: C10 1.469, H15 1.012, C17 1.466
C2: H7 1.087, H11 1.090, C17 1.499, H18 1.089
C3: C6 1.388, H14 1.083, N19 1.336
C4: C8 1.391, H9 1.081, C13 1.390
C6: C3 1.388, H12 1.081, C13 1.393
C8: C4 1.391, H5 1.082, N19 1.336
C10: N1 1.469, C13 1.484, H16 1.084, C17 1.491
C13: C4 1.390, C6 1.393, C10 1.484
C17: N1 1.466, C2 1.499, C10 1.491, H20 1.085
N19: C3 1.336, C8 1.336

Aromatic bonds: C3:C6, C3:N19, C4:C8, C4:C13, C6:C13, C8:N19

SMILES: C[C@@H]1N[C@@H]1c1ccncc1

Atoms in the order of the SMILES: C2, C17, N1, C10, C13, C4, C8, N19, C3, C6